Computed conformers of COC[C@H]1C(=O)N[C@@H]1OC(C)=O (gas phase, atoms numbered as in the SMILES, hydrogens last, from a machine-learned potential, ±0.1 kcal/mol):

conformer: shape | relative energy (kcal/mol)
- 1: C1-O2-C3-C4 175°; O2-C3-C4-C5 -54°; N7-C8-O9-C10 70°; C8-O9-C10-C11 179° | 0.00
- 2: C1-O2-C3-C4 -180°; O2-C3-C4-C5 -169°; N7-C8-O9-C10 69°; C8-O9-C10-C11 180° | 0.54
- 3: C1-O2-C3-C4 178°; O2-C3-C4-C5 -52°; N7-C8-O9-C10 -173°; C8-O9-C10-C11 -178° | 0.91
- 4: C1-O2-C3-C4 110°; O2-C3-C4-C5 -51°; N7-C8-O9-C10 69°; C8-O9-C10-C11 179° | 0.93
- 5: C1-O2-C3-C4 108°; O2-C3-C4-C5 -49°; N7-C8-O9-C10 -172°; C8-O9-C10-C11 -176° | 2.05